## Reaction thermochemistry (computed, isolated molecules, 298.15 K, from a machine-learned potential, ±0.7 kcal/mol)

| reaction | type | heat of reaction (kcal/mol) | Gibbs energy of reaction (kcal/mol) | log10 K |
| --- | --- | --- | --- | --- |
| NC1COO1 + ClCl = NC1(Cl)COO1 + Cl | chlorination of a saturated carbon | -31.0 | -30.4 | 22.2 |
| NC1COO1 + ClCl = NC1OOC1Cl + Cl | chlorination of a saturated carbon | -32.4 | -31.7 | 23.3 |
| C=CC1CC(O)CCC1=O + CO = C=CC1CC(O)CCC1(O)OC | addition of methanol to the carbonyl group | -12.5 | 1.4 | -1.0 |
| C=CC1CC(O)CCC1=O = C=CC1CC(=O)CCC1=O + [H][H] | loss of hydrogen from the alcohol | 16.5 | 7.9 | -5.8 |
| C=CC1CC(O)CCC1=O + [H][H] = CCC1CC(O)CCC1=O | hydrogenation of the C=C bond | -31.0 | -22.0 | 16.1 |
| C=CC1CC(O)CCC1=O + Cl = O=C1CCC(O)CC1CCCl | addition of hydrogen chloride to the C=C bond | -16.7 | -5.7 | 4.2 |
| C=CC1CC(O)CCC1=O + C#N = C=CC1CC(O)CCC1(O)C#N | addition of hydrogen cyanide to the carbonyl group | -15.3 | -3.4 | 2.5 |
| C=CC1CC(O)CCC1=O = C=CC1C=CCCC1=O + O | loss of water | 10.1 | -1.3 | 0.9 |
| C=CC1CC(O)CCC1=O = C=CC1CC=CCC1=O + O | loss of water | 10.2 | -1.5 | 1.1 |
| C=CC1CC(O)CCC1=O + ClCl = C=CC1(Cl)CC(O)CCC1=O + Cl | chlorination of a saturated carbon | -28.6 | -27.6 | 20.2 |
| N=C=NCc1ccc(Cl)cc1 + ClCl = N=C=NCc1ccc(Cl)c(Cl)c1 + Cl | chlorination of the aromatic ring | -27.1 | -26.4 | 19.3 |
| N=C=NCc1ccc(Cl)cc1 + O[N+](=O)[O-] = N=C=NCc1ccc(Cl)c([N+](=O)[O-])c1 + O | nitration of the aromatic ring with nitric acid | -22.7 | -21.3 | 15.6 |
| N=C=NCc1ccc(Cl)cc1 + ClCl = N=C=NC(Cl)c1ccc(Cl)cc1 + Cl | chlorination of a saturated carbon | -29.4 | -28.4 | 20.8 |
| N=C=NCc1ccc(Cl)cc1 + ClCl = N=C=NCc1ccc(Cl)cc1Cl + Cl | chlorination of the aromatic ring | -28.9 | -28.0 | 20.5 |
| N=C=NCc1ccc(Cl)cc1 + C = CN=C=N + Cc1ccc(Cl)cc1 | exchange of groups with methane | 3.5 | 0.5 | -0.4 |
| N=C=NCc1ccc(Cl)cc1 + O[N+](=O)[O-] = N=C=NCc1ccc(Cl)cc1[N+](=O)[O-] + O | nitration of the aromatic ring with nitric acid | -26.8 | -24.8 | 18.2 |